## Conformers, calculated (isolated molecules, atoms numbered as in the SMILES, hydrogens last, ±0.4 kJ/mol)

### COC(=O)/C=N/CS(C)(=O)=O

conformer	shape	ΔE (kJ/mol)
1	C1-O2-C3-O4 0°; O2-C3-C5-N6 -5°; C5-N6-C7-S8 -105°; N6-C7-S8-C9 -58°	0.00
2	C1-O2-C3-O4 1°; O2-C3-C5-N6 -179°; C5-N6-C7-S8 102°; N6-C7-S8-C9 57°	1.31
3	C1-O2-C3-O4 1°; O2-C3-C5-N6 -1°; C5-N6-C7-S8 -93°; N6-C7-S8-C9 177°	15.98

### CP(C)c1cccc2c1CCCC2

conformer	shape	ΔE (kJ/mol)
1	C1-P2-C4-C5 96°	0.00
2	C1-P2-C4-C5 50°	2.53
3	C1-P2-C4-C5 -102°	7.08
4	C1-P2-C4-C5 114°	12.64
5	C1-P2-C4-C5 130°	18.71